**Conformers (calculated, gas phase, atoms numbered as in the SMILES, hydrogens last, from a machine-learned potential, ±0.004 eV)**

**C[C@@]1(O[C@@H]2CCCCCN2)CC[C@H]2CCCO[C@@H]2CC1**

{"conformer": "1", "shape": "C1-C2-O3-C4 -51°; C2-O3-C4-C5 -134°; C12 on C13 equatorial; C19 on C18 equatorial", "delta_e_ev": 0.000}
{"conformer": "2", "shape": "C1-C2-O3-C4 68°; C2-O3-C4-C5 -128°; C12 on C13 equatorial; C19 on C18 equatorial", "delta_e_ev": 0.048}
{"conformer": "3", "shape": "C1-C2-O3-C4 -174°; C2-O3-C4-C5 -141°; C12 on C13 equatorial; C19 on C18 equatorial", "delta_e_ev": 0.055}
{"conformer": "4", "shape": "C1-C2-O3-C4 -170°; C2-O3-C4-C5 -131°; C12 on C13 equatorial; C19 on C18 equatorial", "delta_e_ev": 0.061}
{"conformer": "5", "shape": "C1-C2-O3-C4 -59°; C2-O3-C4-C5 -145°; C12 on C13 equatorial; C19 on C18 equatorial", "delta_e_ev": 0.081}

**C[C@@]1(O[C@@H]2CCCCCN2)CC[C@H]2CCCO[C@H]2CC1**

{"conformer": "1", "shape": "C1-C2-O3-C4 -61°; C2-O3-C4-C5 -130°; C12 on C13 axial; C19 on C18 equatorial", "delta_e_ev": 0.000}
{"conformer": "2", "shape": "C1-C2-O3-C4 -61°; C2-O3-C4-C5 -129°; C12 on C13 axial; C19 on C18 equatorial", "delta_e_ev": 0.001}
{"conformer": "3", "shape": "C1-C2-O3-C4 -61°; C2-O3-C4-C5 -130°; C12 on C13 axial; C19 on C18 equatorial", "delta_e_ev": 0.012}
{"conformer": "4", "shape": "C1-C2-O3-C4 37°; C2-O3-C4-C5 -163°; C12 on C13 axial; C19 on C18 equatorial", "delta_e_ev": 0.060}
{"conformer": "5", "shape": "C1-C2-O3-C4 64°; C2-O3-C4-C5 -117°", "delta_e_ev": 0.077}

**C=C/C=C(\C(=O)O)C(=O)Br**

{"conformer": "1", "shape": "C1-C2-C3-C4 180°; C3-C4-C5-O6 14°; C4-C5-O7-H15 -4°; C3-C4-C8-O9 169°; hydrogen bond O7-H···O9 1.74 Å", "delta_e_ev": 0.000}
{"conformer": "2", "shape": "C1-C2-C3-C4 178°; C3-C4-C5-O6 41°; C4-C5-O7-H15 -179°; C3-C4-C8-O9 -162°", "delta_e_ev": 0.037}
{"conformer": "3", "shape": "C1-C2-C3-C4 179°; C3-C4-C5-O6 38°; C4-C5-O7-H15 -179°; C3-C4-C8-O9 32°", "delta_e_ev": 0.075}
{"conformer": "4", "shape": "C1-C2-C3-C4 -179°; C3-C4-C5-O6 122°; C4-C5-O7-H15 -180°; C3-C4-C8-O9 169°", "delta_e_ev": 0.092}
{"conformer": "5", "shape": "C1-C2-C3-C4 -179°; C3-C4-C5-O6 129°; C4-C5-O7-H15 179°; C3-C4-C8-O9 -24°", "delta_e_ev": 0.115}

**CC#C[C@@H]1C(=O)N[C@H]1CC#N**

{"conformer": "1", "shape": "N7-C8-C9-C10 -67°", "delta_e_ev": 0.000}
{"conformer": "2", "shape": "N7-C8-C9-C10 -67°", "delta_e_ev": 0.001}
{"conformer": "3", "shape": "N7-C8-C9-C10 54°", "delta_e_ev": 0.034}
{"conformer": "4", "shape": "N7-C8-C9-C10 54°", "delta_e_ev": 0.034}
{"conformer": "5", "shape": "N7-C8-C9-C10 172°", "delta_e_ev": 0.038}

**C[S@@](=O)[C@](N)(C#N)Cc1ccc(C(F)(F)F)cc1**

{"conformer": "1", "shape": "C1-S2-C4-N5 78°; S2-C4-N5-H22 55°; S2-C4-C8-C9 -65°; C4-C8-C9-C10 93°; C11-C12-C13-F14 -28°", "delta_e_ev": 0.000}
{"conformer": "2", "shape": "C1-S2-C4-N5 66°; S2-C4-N5-H22 -88°; S2-C4-C8-C9 -177°; C4-C8-C9-C10 97°; C11-C12-C13-F14 152°", "delta_e_ev": 0.015}
{"conformer": "3", "shape": "C1-S2-C4-N5 -175°; S2-C4-N5-H22 53°; S2-C4-C8-C9 -174°; C4-C8-C9-C10 94°; C11-C12-C13-F14 31°", "delta_e_ev": 0.027}
{"conformer": "4", "shape": "C1-S2-C4-N5 164°; S2-C4-N5-H22 60°; S2-C4-C8-C9 65°; C4-C8-C9-C10 -107°; C11-C12-C13-F14 -41°", "delta_e_ev": 0.034}
{"conformer": "5", "shape": "C1-S2-C4-N5 -177°; S2-C4-N5-H22 59°; S2-C4-C8-C9 -166°; C4-C8-C9-C10 96°; C11-C12-C13-F14 -142°", "delta_e_ev": 0.056}

**C=C[C@@H](C)OC(=O)Cc1ccc(Cl)cc1**

{"conformer": "1", "shape": "C1-C2-C3-C4 130°; C2-C3-O5-C6 80°; C3-O5-C6-O7 8°; O5-C6-C8-C9 80°; C6-C8-C9-C10 76°", "delta_e_ev": 0.000}
{"conformer": "2", "shape": "C1-C2-C3-C4 119°; C2-C3-O5-C6 156°; C3-O5-C6-O7 -4°; O5-C6-C8-C9 -89°; C6-C8-C9-C10 102°", "delta_e_ev": 0.007}
{"conformer": "3", "shape": "C1-C2-C3-C4 -127°; C2-C3-O5-C6 150°; C3-O5-C6-O7 1°; O5-C6-C8-C9 69°; C6-C8-C9-C10 77°", "delta_e_ev": 0.009}
{"conformer": "4", "shape": "C1-C2-C3-C4 -126°; C2-C3-O5-C6 150°; C3-O5-C6-O7 1°; O5-C6-C8-C9 54°; C6-C8-C9-C10 76°", "delta_e_ev": 0.011}
{"conformer": "5", "shape": "C1-C2-C3-C4 117°; C2-C3-O5-C6 155°; C3-O5-C6-O7 2°; O5-C6-C8-C9 87°; C6-C8-C9-C10 85°", "delta_e_ev": 0.017}